Conformers (calculated, gas phase, atoms numbered as in the SMILES, hydrogens last, ±0.004 eV)

**C=C(C)[C@H]1N[C@@H]1SC**

| conformer | shape | ΔE (eV) |
| --- | --- | --- |
| 1 | C1-C2-C4-N5 10°; N5-C6-S7-C8 80° | 0.000 |
| 2 | C1-C2-C4-N5 -111°; N5-C6-S7-C8 80° | 0.049 |
| 3 | C1-C2-C4-N5 7°; N5-C6-S7-C8 -145° | 0.051 |
| 4 | C1-C2-C4-N5 -100°; N5-C6-S7-C8 67° | 0.102 |
| 5 | C1-C2-C4-N5 -112°; N5-C6-S7-C8 -147° | 0.111 |

**C=C(C)[C@H]1N[C@H]1[SiH3]**

| conformer | shape | ΔE (eV) |
| --- | --- | --- |
| 1 | C1-C2-C4-N5 11° | 0.000 |
| 2 | C1-C2-C4-N5 19° | 0.006 |
| 3 | C1-C2-C4-N5 -120° | 0.064 |

**C=C(C)[C@H]1N[C@@H]1[SiH3]**

| conformer | shape | ΔE (eV) |
| --- | --- | --- |
| 1 | C1-C2-C4-N5 10° | 0.000 |
| 2 | C1-C2-C4-N5 17° | 0.032 |
| 3 | C1-C2-C4-N5 -108° | 0.045 |

**C=C(C)[C@H]1N[C@@H]1c1ccc(C)cc1**

| conformer | shape | ΔE (eV) |
| --- | --- | --- |
| 1 | C1-C2-C4-N5 14°; N5-C6-C7-C8 -15° | 0.000 |
| 2 | C1-C2-C4-N5 -99°; N5-C6-C7-C8 -16° | 0.046 |
| 3 | C1-C2-C4-N5 7°; N5-C6-C7-C8 -110° | 0.064 |

**C=C[C@H]1N[C@H]1C#N**

| conformer | shape | ΔE (eV) |
| --- | --- | --- |
| 1 | C1-C2-C3-N4 148° | 0.000 |
| 2 | C1-C2-C3-N4 7° | 0.020 |
| 3 | C1-C2-C3-N4 14° | 0.021 |
| 4 | C1-C2-C3-N4 -115° | 0.073 |

**C=C[C@H]1N[C@@H]1C(C)C**

| conformer | shape | ΔE (eV) |
| --- | --- | --- |
| 1 | C1-C2-C3-N4 149°; N4-C5-C6-C7 -159° | 0.000 |
| 2 | C1-C2-C3-N4 8°; N4-C5-C6-C7 -156° | 0.008 |
| 3 | C1-C2-C3-N4 -97°; N4-C5-C6-C7 -159° | 0.036 |
| 4 | C1-C2-C3-N4 8°; N4-C5-C6-C7 77° | 0.048 |
| 5 | C1-C2-C3-N4 -97°; N4-C5-C6-C7 -41° | 0.078 |